# Deprotonation enthalpies (calculated, isolated molecules, 298.15 K, from a machine-learned potential, ±0.017 eV)

## C[SiH2]C(=O)O

ion formed: atom | deprotonation enthalpy (eV)
C[SiH2]C(=O)[O-]: O | 14.748

## C[SiH2]C(C)=O

[CH2-]C(=O)[SiH2]C: C | 15.530